**Calculated isomers of C6H9NO3 (gas phase, 298.15 K, ±0.02 eV)**

{"isomer": "C[C@@H]1COC(=O)[C@H]1C(N)=O", "delta_h_relative_to_the_lowest_isomer_listed_ev": 0.000}
{"isomer": "CC(=O)N[C@@H]1CCOC1=O", "delta_h_relative_to_the_lowest_isomer_listed_ev": 0.310}
{"isomer": "CC(=O)N[C@@H]1COC(=O)C1", "delta_h_relative_to_the_lowest_isomer_listed_ev": 0.332}
{"isomer": "CC(=O)[C@@H]1COC(=O)[C@H]1N", "delta_h_relative_to_the_lowest_isomer_listed_ev": 0.891}
{"isomer": "CC(=O)C[C@@H]1O[C@H]1C(N)=O", "delta_h_relative_to_the_lowest_isomer_listed_ev": 1.581}
{"isomer": "CC(=O)N[C@@H]1O[C@@H]1C(C)=O", "delta_h_relative_to_the_lowest_isomer_listed_ev": 1.738}
{"isomer": "C=CC/C(CC(=O)O)=N\\O", "delta_h_relative_to_the_lowest_isomer_listed_ev": 2.590}
{"isomer": "O=C(O)C[C@@H]1N[C@H]1[C@H]1CO1", "delta_h_relative_to_the_lowest_isomer_listed_ev": 2.729}
{"isomer": "C=CC/C(=N/O)OC(C)=O", "delta_h_relative_to_the_lowest_isomer_listed_ev": 2.948}
{"isomer": "COC(=O)[C@@H]1N[C@H]1[C@@H]1CO1", "delta_h_relative_to_the_lowest_isomer_listed_ev": 3.202}
{"isomer": "COC(=O)[C@@H]1C[N@@]1[C@H]1CO1", "delta_h_relative_to_the_lowest_isomer_listed_ev": 3.425}
{"isomer": "O=[N+]([O-])[C@@H]1O[C@H]1C1CCC1", "delta_h_relative_to_the_lowest_isomer_listed_ev": 5.684}